# Computed reaction energies (isolated molecules, 298.15 K, ±2 kJ/mol)

| reaction | type | ΔH (kJ/mol) | ΔG (kJ/mol) |
| --- | --- | --- | --- |
| C#CCC(N)CC(F)(F)F + C → C#CCCN + CCC(F)(F)F | exchange of groups with methane | 18 | 8 |
| C#CCC(N)CC(F)(F)F + ClCl → C#CCC(N)(Cl)CC(F)(F)F + Cl | chlorination of a saturated carbon | -132 | -127 |
| C#CCC(N)CC(F)(F)F + C → C#CCC(C)N + CC(F)(F)F | exchange of groups with methane | 3 | -4 |
| C#CCC(N)CC(F)(F)F + ClCl → C#CCC(N)C(Cl)C(F)(F)F + Cl | chlorination of a saturated carbon | -103 | -99 |
| C#CCC(N)CC=C + O → C#CCC(N)CCCO | addition of water to the C=C bond | -39 | 12 |
| C#CCC(N)CC=C + Cl → C#CCC(N)CCCCl | addition of hydrogen chloride to the C=C bond | -61 | -14 |
| C#CCC(N)CC=C + Cl → C#CCC(N)CC(C)Cl | addition of hydrogen chloride to the C=C bond | -75 | -29 |
| C#CCC(N)CC=C + O → C#CCC(N)CC(C)O | addition of water to the C=C bond | -62 | -12 |
| C#CCC(N)CC=O + [H][H] → C=CCC(N)CC=O | hydrogenation of the C#C bond to C=C | -162 | -125 |
| C#CCC(N)CC=O + C → C#CCC(N)CC + C=O | exchange of groups with methane | 48 | 43 |
| C#CCC(N)CC=O + NO → C#CCC(N)CC=NO + O | oxime formation | -51 | -45 |
| C#CCC(N)CC=O + ClCl → C#CCC(N)(Cl)CC=O + Cl | chlorination of a saturated carbon | -140 | -136 |
| C#CCC(N)CCC + ClCl → C#CCC(N)CCCCl + Cl | chlorination of a saturated carbon | -123 | -119 |
| C#CCC(N)CCC + C → C#CCCN + CCCC | exchange of groups with methane | 25 | 17 |
| C#CCC(N)CCC + [H][H] → C=CCC(N)CCC | hydrogenation of the C#C bond to C=C | -166 | -129 |
| C#CCC(N)CCC + ClCl → C#CCC(N)(Cl)CCC + Cl | chlorination of a saturated carbon | -150 | -146 |
| C#CCC(N)CF + [H][H] → C=CCC(N)CF | hydrogenation of the C#C bond to C=C | -166 | -130 |
| C#CCC(N)CF + ClCl → C#CC(Cl)C(N)CF + Cl | chlorination of a saturated carbon | -113 | -111 |
| C#CCC(N)CF + C → C#CCCN + CCF | exchange of groups with methane | 22 | 13 |
| C#CCC(N)CF + C → C#CCC + NCCF | exchange of groups with methane | 25 | 16 |
| C#CCC(N)COC(C)=O + C → C#CCC(C)N + COC(C)=O | exchange of groups with methane | 20 | 10 |
| C#CCC(N)COC(C)=O + ClCl → C#CCC(N)(Cl)COC(C)=O + Cl | chlorination of a saturated carbon | -141 | -137 |
| C#CCC(N)COC(C)=O + C → C#CCC + CC(=O)OCCN | exchange of groups with methane | 26 | 15 |
| C#CCC(N)COC(C)=O + ClCl → C#CCC(N)COC(=O)CCl + Cl | chlorination of a saturated carbon | -97 | -92 |